Computed positions (Å), relaxed molecules. Atoms in the order of the SMILES, hydrogens last

**CC#CC[C@H](N)OC(F)(F)F**

atom,x (Å),y (Å),z (Å)
C1,-0.648,-1.730,-3.136
C2,0.039,-0.913,-2.140
C3,0.607,-0.222,-1.330
C4,1.283,0.587,-0.319
C5,0.679,0.405,1.065
N6,0.648,-0.956,1.443
O7,-0.661,1.019,0.987
C8,-1.054,1.653,2.086
F9,-2.310,2.040,1.939
F10,-0.315,2.741,2.352
F11,-0.983,0.884,3.189
H12,-1.682,-1.409,-3.248
H13,-0.645,-2.778,-2.845
H14,-0.157,-1.644,-4.104
H15,2.334,0.304,-0.260
H16,1.231,1.642,-0.583
H17,1.249,0.977,1.794
H18,0.155,-1.510,0.757
H19,0.234,-1.088,2.353

Triple bond: C2#C3

**CC(=O)C[C@H](C=O)/C=C/c1ccc(Cl)cc1**

atom,x (Å),y (Å),z (Å)
C1,0.185,-4.209,2.916
C2,-0.182,-3.589,1.595
O3,-0.680,-4.227,0.696
C4,0.100,-2.107,1.450
C5,0.082,-1.659,0.000
C6,1.210,-2.320,-0.771
O7,2.142,-2.880,-0.250
C8,0.250,-0.174,-0.147
C9,-0.563,0.598,-0.878
C10,-0.437,2.044,-1.087
C11,-1.485,2.730,-1.704
C12,-1.425,4.101,-1.923
C13,-0.295,4.797,-1.523
Cl14,-0.200,6.502,-1.792
C15,0.769,4.141,-0.912
C16,0.694,2.773,-0.701
H17,-0.172,-3.594,3.742
H18,1.273,-4.252,2.986
H19,-0.225,-5.212,2.985
H20,-0.661,-1.568,2.022
H21,1.062,-1.880,1.911
H22,-0.850,-1.965,-0.478
H23,1.148,-2.219,-1.868
H24,1.104,0.259,0.366
H25,-1.416,0.131,-1.360
H26,-2.364,2.183,-2.016
H27,-2.241,4.624,-2.400
H28,1.644,4.700,-0.616
H29,1.533,2.272,-0.241

Double bonds: C2=O3, C6=O7, C8=C9
Aromatic bonds: C10:C11, C10:C16, C11:C12, C12:C13, C13:C15, C15:C16